# Conformers of C=CCN[C@H](CC=C)C(=O)O, computed (isolated molecules, atoms numbered as in the SMILES, hydrogens last, machine-learned potential, ±0.4 kJ/mol)

conformer,shape,relative energy (kJ/mol)
1,C1-C2-C3-N4 6°; C2-C3-N4-C5 -176°; C3-N4-C5-C6 -155°; N4-C5-C6-C7 65°; C5-C6-C7-C8 -114°; hydrogen bond O11-H···N4 1.92 Å,0.0
2,C1-C2-C3-N4 5°; C2-C3-N4-C5 -177°; C3-N4-C5-C6 -157°; N4-C5-C6-C7 66°; C5-C6-C7-C8 108°; hydrogen bond O11-H···N4 1.93 Å,8.4
3,C1-C2-C3-N4 -6°; C2-C3-N4-C5 178°; C3-N4-C5-C6 -174°; N4-C5-C6-C7 -61°; C5-C6-C7-C8 109°,11.1
4,C1-C2-C3-N4 -123°; C2-C3-N4-C5 73°; C3-N4-C5-C6 -164°; N4-C5-C6-C7 -64°; C5-C6-C7-C8 -10°,12.0
5,C1-C2-C3-N4 -8°; C2-C3-N4-C5 -179°; C3-N4-C5-C6 -167°; N4-C5-C6-C7 -61°; C5-C6-C7-C8 -113°,13.2